Enthalpies of isomers (calculated, gas phase, 298.15 K):

**C12H12N2O4 (±0.3 kcal/mol)**

isomer	ΔH relative to the lowest isomer listed (kcal/mol)
C=C(C)CC(=O)O/N=C/c1ccc([N+](=O)[O-])cc1	0.0
C=C(C)CC(=O)O/N=C\c1ccc([N+](=O)[O-])cc1	2.3

**C10H18N2O (±0.2 kcal/mol)**

isomer	ΔH relative to the lowest isomer listed (kcal/mol)
OCC[C@@H]1C[C@@H]2C[C@H]3NC[C@H]3N[C@H]12	0.0
OCC[C@@H]1C[C@@H]2C[C@@H]3NC[C@@H]3N[C@H]12	1.1
OCC[C@@H]1C[C@H]2C[C@@H]3NC[C@@H]3N[C@@H]12	1.2
OCC[C@@H]1C[C@@H]2C[C@H]3NC[C@@H]3N[C@@H]12	15.4

**C3H3F3N4O (±0.5 kcal/mol)**

isomer	ΔH relative to the lowest isomer listed (kcal/mol)
Nc1[nH]nnc1OC(F)(F)F	0.0
Cn1nnc(OC(F)(F)F)n1	6.5
FC(F)(F)OCn1ncnn1	7.2
ON(c1nnc[nH]1)C(F)(F)F	23.5
N[C@@H](c1nnon1)C(F)(F)F	31.4
ONc1cn(C(F)(F)F)nn1	40.5

**C11H15N3 (±0.2 kcal/mol)**

isomer	ΔH relative to the lowest isomer listed (kcal/mol)
C=Cn1ccnc1/C=C/N1CCCC1	0.0
C=Cn1ccnc1/C=C\N1CCCC1	2.5

**C8H10N2O2 (±0.5 kcal/mol)**

isomer	ΔH relative to the lowest isomer listed (kcal/mol)
CC(=O)Nc1cncc(CO)c1	0.0
CN(C)c1cncc(C(=O)O)c1	1.8
COC(=O)c1cncc(CN)c1	3.8
CC(=O)Oc1cncc(CN)c1	4.4
C=Cc1cc(N)oc1NC(C)=O	15.0
CC(=O)Oc1cc(C2CC2)[nH]n1	29.2
CC(=O)Oc1cc(C2CC2)n[nH]1	29.4
CC(C)c1cncc([N+](=O)[O-])c1	65.0

**C7H11BO3 (±0.2 kcal/mol)**

isomer	ΔH relative to the lowest isomer listed (kcal/mol)
OB(O)[C@@H]1CCC=C1[C@H]1CO1	0.0
OB(O)[C@@H]1CCC=C1[C@@H]1CO1	1.8

**C9H10O4S (±0.6 kcal/mol)**

isomer	ΔH relative to the lowest isomer listed (kcal/mol)
CC(=O)c1cc(O)cc(S(C)(=O)=O)c1	0.0
COS(=O)(=O)c1cccc(C(C)=O)c1	3.3
CC(=O)COS(=O)(=O)c1ccccc1	5.9
C[S@@](=O)[C@H](O)/C=C\C(=O)c1ccco1	39.9

**C3H6N4 (±0.17 kcal/mol)**

isomer	ΔH relative to the lowest isomer listed (kcal/mol)
[N-]=[N+]=N/C=C\CN	0.0
[N-]=[N+]=N/C=C/CN	0.1